Calculated conformers of CC(=O)CC1=C[C@@H]1c1ccc(F)cc1 (isolated molecules, atoms numbered as in the SMILES, hydrogens last, ±0.4 kJ/mol)

| conformer | shape | relative energy (kJ/mol) |
| --- | --- | --- |
| 1 | C1-C2-C4-C5 -173°; C2-C4-C5-C6 -122°; C6-C7-C8-C9 153° | 0.0 |
| 2 | C1-C2-C4-C5 61°; C2-C4-C5-C6 0°; C6-C7-C8-C9 154° | 0.1 |
| 3 | C1-C2-C4-C5 68°; C2-C4-C5-C6 0°; C6-C7-C8-C9 -27° | 0.2 |
| 4 | C1-C2-C4-C5 128°; C2-C4-C5-C6 96°; C6-C7-C8-C9 -29° | 2.1 |
| 5 | C1-C2-C4-C5 77°; C2-C4-C5-C6 -120°; C6-C7-C8-C9 -23° | 2.3 |